Computed bonds broken and formed (isolated molecules, 298.15 K, bond dissociation enthalpies in kcal/mol, machine-learned potential, ±0.6 kcal/mol)

O=C(O)CC(O)Cc1ccccc1 + BrBr → OC(Br)Cc1ccccc1 + O=C(O)CBr; broken C-C in O=C(O)CC(O)Cc1ccccc1 85.3, Br-Br in BrBr 46.0; formed C-Br in OC(Br)Cc1ccccc1 69.8, C-Br in O=C(O)CBr 62.0; ΔH 131.3 - 131.8 = -0.5 kcal/mol

CCC1CCC(N(C)C)C1=O + N → CN + CC1CCC(N(C)C)C1=O; broken C-C in CCC1CCC(N(C)C)C1=O 89.5, N-H in N 107.2; formed C-N in CN 84.2, C-H in CC1CCC(N(C)C)C1=O 101.6; ΔH 196.7 - 185.8 = 10.9 kcal/mol